**Heats of reaction (computed, gas phase, 298.15 K, machine-learned potential, ±0.03 eV)**

reaction	heat of reaction (eV)	ΔG (eV)	log10 K
CSc1cc(OCOC(C)=O)cc([N+](=O)[O-])c1 + O -> CSc1cccc(OCOC(C)=O)c1 + O[N+](=O)[O-]	1.311	1.241	-21.0
NC(=O)CCC(F)Cl + Cl -> NC(=O)CCCF + ClCl	1.371	1.335	-22.6
C#CC(=C=O)C(Cl)c1ccc([N+](=O)[O-])cc1 + Cl -> C#CC(=C=O)Cc1ccc([N+](=O)[O-])cc1 + ClCl	1.188	1.153	-19.5
CO[SiH2]C(C)(C)C + Cc1ccncc1 -> CC(C)(C)[SiH2]OCc1ccncc1 + C	-0.190	-0.031	0.5
N#Cc1cc(C(N)=O)n[nH]1 -> N#Cc1cc(C#N)[nH]n1 + O	1.034	0.556	-9.4
C#CCNC=O + CC(CC1CC1)C1CC1 -> C#CCNC(=O)C(CC1CC1)C1CC1 + C	-0.425	-0.316	5.3
O=[N+]([O-])c1ccc(N=CC(Br)CBr)cc1 -> C=CC=Nc1ccc([N+](=O)[O-])cc1 + BrBr	1.046	0.542	-9.2
COc1cccc(OCS(C)(=O)=O)c1[N+](=O)[O-] + O -> COc1cccc(OCS(C)(=O)=O)c1 + O[N+](=O)[O-]	0.951	0.901	-15.2